# Calculated electron affinities of radicals (isolated molecules, 298.15 K, ±0.02 eV)

| radical | anion | electron affinity (eV) |
| --- | --- | --- |
| CS(=O)(=O)COC(=O)[C](N)S | CS(=O)(=O)COC(=O)[C-](N)S | 1.983 |
| CS(=O)(=O)[CH]OC(=O)C(N)S | CS(=O)(=O)[CH-]OC(=O)C(N)S | 2.507 |
| [CH2]S(=O)(=O)COC(=O)C(N)S | [CH2-]S(=O)(=O)COC(=O)C(N)S | 2.575 |
| CS(=O)(=O)[CH]OC(=O)C(N)[N+](=O)[O-] | CS(=O)(=O)[CH-]OC(=O)C(N)[N+](=O)[O-] | 2.584 |
| [CH2]S(=O)(=O)COC(=O)C(N)[N+](=O)[O-] | [CH2-]S(=O)(=O)COC(=O)C(N)[N+](=O)[O-] | 2.959 |
| CS(=O)(=O)COC(=O)C(N)[S] | CS(=O)(=O)COC(=O)C(N)[S-] | 2.997 |